**Vibrations, calculated (gas phase, harmonic)**

OC/C(=N/O)OC(F)(F)F, C3H4F3NO3

Vibrational wavenumbers, cm⁻¹: 38, 75, 123, 167, 207, 243, 278, 283, 366, 395, 440, 512, 558, 586, 631, 684, 718, 832, 992, 1031, 1047, 1128, 1221, 1244, 1278, 1283, 1321, 1338, 1430, 1483, 1516, 1751, 3029, 3095, 3785, 3841
Zero-point energy: 2.414 eV
Entropy at 298.15 K (vibrations below 60 cm^-1 counted as 60): 410.4 J/(mol K)
Rotational constants (GHz): 1.907, 1.001, 0.746

CO[C@]12NCN[C@H](C[C@H](C[C@H]3CCO[C@H]3C)NO)[C@H]1[C@H]2B(O)O, C14H28BN3O5

Vibrational wavenumbers, cm⁻¹: 37, 66, 67, 72, 75, 88, 97, 104, 111, 124, 133, 141, 165, 175, 189, 211, 219, 238, 241, 254, 269, 316, 322, 331, 345, 351, 393, 416, 430, 434, 447, 477, 500, 517, 542, 565, 628, 657, 658, 684, 692, 707, 720, 769, 803, 827, 835, 842, 858, 878, 886, 898, 909, 919, 928, 958, 973, 992, 1003, 1014, 1026, 1038, 1041, 1052, 1060, 1068, 1087, 1094, 1103, 1111, 1135, 1137, 1145, 1152, 1160, 1171, 1173, 1180, 1183, 1199, 1213, 1228, 1238, 1246, 1270, 1277, 1284, 1296, 1309, 1318, 1329, 1340, 1346, 1359, 1367, 1372, 1386, 1390, 1396, 1402, 1404, 1409, 1422, 1432, 1446, 1464, 1470, 1477, 1495, 1496, 1497, 1502, 1503, 1505, 1507, 1513, 1515, 1535, 1541, 3006, 3010, 3024, 3029, 3039, 3041, 3045, 3057, 3061, 3068, 3077, 3082, 3088, 3089, 3099, 3107, 3113, 3120, 3128, 3147, 3150, 3176, 3459, 3498, 3542, 3557, 3712, 3843
Zero-point energy: 12.131 eV
Entropy at 298.15 K (vibrations below 60 cm^-1 counted as 60): 669.8 J/(mol K)
Rotational constants (GHz): 0.349, 0.206, 0.153